# Enthalpies of isomers (computed, gas phase, 298.15 K)

## C5H10N2O (±1.5 kJ/mol)

isomer: relative enthalpy (kJ/mol)
- ON[C@H]1N[C@@H]2CC[C@H]12: 370
- C[C@H]1C[C@]1(N)/C=N/O: 279
- C1C[C@H]2CON[C@H]2N1: 233
- O/N=C/N1CCCC1: 227
- C1N[C@H]2CNC[C@H]2O1: 128
- NN1CCCCC1=O: 82
- C[C@H]1CC(=O)N(N)C1: 79
- CN1C[C@H](N)CC1=O: 18
- NCN1CCCC1=O: 12
- NC[C@H]1CNC(=O)C1: 9
- N[C@H]1CCNC(=O)C1: 0
- NC[C@H]1CCC(=O)N1: 0

## C5H10N2O5S (±2 kJ/mol)

- CN(CS(C)(=O)=O)C(=O)C[N+](=O)[O-]: 375
- CN(C[N+](=O)[O-])C(=O)CS(C)(=O)=O: 360
- CC(=O)NN[C@H](C(=O)O)S(C)(=O)=O: 121
- COC(=O)CS(=O)(=O)NCC(N)=O: 50
- CC(=O)OCS(=O)(=O)NCC(N)=O: 49
- CS(=O)(=O)[C@H](N)C(=O)OCC(N)=O: 46
- CS(=O)(=O)CNC(=O)OCC(N)=O: 22
- CS(=O)(=O)COC(=O)NCC(N)=O: 20
- CC(=O)OCNS(=O)(=O)CC(N)=O: 16
- CC(=O)NCS(=O)(=O)NCC(=O)O: 10
- CC(=O)NCNS(=O)(=O)CC(=O)O: 7
- CS(=O)(=O)CNC(=O)NCC(=O)O: 0

## C7H7F2NO2 (±0.9 kJ/mol)

- C#CC/C=N/OC(=O)CC(F)F: 0
- C#CC/C=N\OC(=O)CC(F)F: 0

## C13H18N4OS (±1.2 kJ/mol)

- CC(=O)Nc1ncccc1/C=N\[C@H]1CCNCCS1: 27
- CC(=O)Nc1ncccc1/C=N/[C@H]1CCNCCS1: 0

## C4H6FNOS (±1.5 kJ/mol)

- C[S@](=O)C[C@H](F)C#N: 124
- C[S@](=O)[C@H](F)CC#N: 113
- N#C[C@](O)(S)CCF: 58
- CC(=O)[C@H]1S[C@]1(N)F: 48
- O=C1N[C@H](CF)[C@H]1S: 41
- O=C1N[C@H](S)[C@H]1CF: 37
- CSC[C@](O)(F)C#N: 30
- NC(=O)C(=S)CCF: 0

## C13H16N4O2S (±4 kJ/mol)

- O[C@H](c1nncc2sncc12)[C@H]1CNC[C@H]2CC[C@H]2O1: 176
- O[C@H](NCCOc1nc[nH]n1)[C@@H]1CSc2ccccc21: 0

## C12H15NO2 (±1 kJ/mol)

- CC(=O)OC/C=C/c1cccc(CN)c1: 0
- CC(=O)OC/C=C\c1cccc(CN)c1: 0

## C11H19BF3N3O6 (±1.4 kJ/mol)

- NN(B(O)OCO)[C@H]1C[C@H]2CCC[C@@H]2[C@@H](OC(F)(F)F)[C@H]1[N+](=O)[O-]: 19
- NN(B(O)OCO)[C@H]1C[C@@H]2CCC[C@H]2[C@H](OC(F)(F)F)[C@H]1[N+](=O)[O-]: 17
- NN(B(O)OCO)[C@H]1C[C@H]2CCC[C@@H]2[C@H](OC(F)(F)F)[C@@H]1[N+](=O)[O-]: 14
- NN(B(O)OCO)[C@H]1C[C@H]2CCC[C@@H]2[C@@H](OC(F)(F)F)[C@@H]1[N+](=O)[O-]: 0